Geometry and vibrations (calculated, isolated molecules, Å, at the energy minimum)

c1ccc(C(c2ccco2)c2ccco2)cc1, C15H12O2

29
C15H12O2
C 3.01 -1.79 0.59
C 2.87 0.57 1.05
O -1.49 -0.13 2.24
H 3.59 -2.70 0.52
H 0.91 1.44 0.86
C -0.59 -0.70 0.06
O -2.03 -0.61 -1.90
C 3.63 -0.60 0.96
C -2.25 0.82 2.85
C -0.79 -0.36 -1.38
C 1.65 -1.82 0.32
C 0.01 0.19 -2.33
C -2.09 1.36 0.69
C -2.64 1.76 1.95
H -3.25 2.62 2.16
C 0.89 -0.65 0.41
C -1.41 0.21 0.92
C 1.50 0.54 0.78
H 1.04 0.47 -2.20
H -0.94 -1.72 0.22
C -0.79 0.28 -3.52
H -2.20 1.84 -0.26
H 1.17 -2.74 0.03
H -2.92 -0.35 -3.74
H 3.34 1.50 1.34
H -0.49 0.67 -4.48
H 4.68 -0.57 1.17
C -2.01 -0.21 -3.20
H -2.41 0.69 3.90

Frequencies (harmonic, cm-1): 26, 45, 48, 62, 75, 86, 224, 248, 255, 295, 327, 355, 410, 505, 609, 610, 611, 621, 645, 681, 710, 742, 746, 749, 796, 816, 824, 839, 859, 862, 878, 882, 900, 901, 932, 959, 973, 990, 1007, 1019, 1029, 1030, 1050, 1100, 1105, 1106, 1162, 1169, 1173, 1199, 1206, 1215, 1229, 1257, 1260, 1295, 1334, 1341, 1367, 1416, 1429, 1488, 1532, 1546, 1548, 1632, 1636, 1641, 1653, 3027, 3171, 3176, 3187, 3196, 3207, 3257, 3259, 3268, 3270, 3292, 3292
Zero-point energy: 6.254 eV
Entropy at 298.15 K (vibrations below 60 cm^-1 counted as 60): 493.5 J/(mol K)
Rotational constants (GHz): 0.569, 0.454, 0.292

N#C[C@@](N)(CCO)CC1CC1, C8H14N2O

25
C8H14N2O
C -0.05 0.16 -2.22
C -1.68 1.12 1.12
C -0.59 0.99 -1.06
H -1.38 1.64 -1.44
N -2.24 -0.70 -0.39
H 0.72 0.75 2.17
C -1.16 0.16 0.10
H 2.34 -0.03 -0.35
C 1.02 0.01 1.44
C 2.28 0.31 0.68
H -2.60 -1.27 0.36
H 0.27 -1.43 0.04
C 2.28 -0.74 1.75
N -2.11 1.85 1.90
H -1.55 -1.02 -2.29
O -1.05 -0.52 -2.94
H 0.44 0.84 -2.92
H -0.64 -1.33 1.54
C -0.12 -0.73 0.79
H 2.34 -1.77 1.44
H 0.20 1.63 -0.67
H -3.00 -0.13 -0.74
H 2.78 1.25 0.88
H 2.79 -0.51 2.68
H 0.72 -0.54 -1.87

Frequencies (harmonic, cm-1): 59, 74, 97, 123, 145, 191, 230, 256, 290, 326, 352, 372, 391, 444, 512, 565, 610, 653, 719, 784, 816, 844, 860, 886, 909, 944, 970, 996, 1030, 1047, 1058, 1082, 1102, 1115, 1144, 1163, 1200, 1206, 1229, 1238, 1270, 1287, 1354, 1359, 1396, 1402, 1437, 1463, 1474, 1477, 1487, 1520, 1527, 1657, 2273, 3018, 3029, 3047, 3088, 3096, 3103, 3144, 3149, 3162, 3231, 3244, 3486, 3572, 3732
Zero-point energy: 5.921 eV
Entropy at 298.15 K (vibrations below 60 cm^-1 counted as 60): 445.1 J/(mol K)
Rotational constants (GHz): 1.243, 0.897, 0.636

CN(C)/C=C/c1cccc(S(C)(=O)=O)c1, C11H15NO2S

30
C11H15NO2S
C -1.04 -0.98 0.58
H -2.62 1.28 -3.12
C -1.79 1.13 -2.44
H 2.29 1.44 -3.96
C -0.63 1.87 -2.59
H -1.86 -1.69 0.46
H 0.89 -0.81 3.96
C -1.90 0.20 -1.42
N -0.32 -1.94 2.70
H -2.37 -2.49 2.78
S 1.93 2.53 -1.90
C 0.41 1.65 -1.70
H -0.53 2.62 -3.37
H 1.17 0.58 -0.02
C -1.37 -2.93 2.65
C 0.03 -1.49 4.03
O 1.64 3.77 -2.57
C 2.84 1.52 -3.02
H 2.99 0.54 -2.57
H -0.79 -0.95 4.52
C -0.28 -1.01 1.69
O 2.62 2.52 -0.65
H -2.82 -0.37 -1.31
H 0.31 -2.34 4.64
H 3.79 2.02 -3.18
H -1.21 -3.66 3.44
C 0.32 0.72 -0.68
H 0.48 -0.25 1.84
H -1.35 -3.45 1.69
C -0.86 -0.02 -0.50

Frequencies (harmonic, cm-1): 27, 36, 64, 76, 112, 145, 174, 204, 221, 226, 240, 264, 286, 313, 317, 326, 370, 427, 434, 464, 499, 522, 541, 599, 629, 700, 713, 775, 800, 826, 877, 920, 929, 941, 967, 974, 979, 998, 1012, 1087, 1101, 1117, 1124, 1129, 1171, 1184, 1186, 1233, 1256, 1305, 1336, 1342, 1350, 1375, 1392, 1404, 1450, 1457, 1460, 1463, 1476, 1492, 1498, 1510, 1518, 1534, 1616, 1642, 1692, 2979, 2992, 3059, 3086, 3089, 3134, 3136, 3164, 3166, 3174, 3175, 3183, 3197, 3202, 3216
Zero-point energy: 6.681 eV
Entropy at 298.15 K (vibrations below 60 cm^-1 counted as 60): 522.7 J/(mol K)
Rotational constants (GHz): 0.992, 0.254, 0.216

COC(=O)c1cc(/C=N/O)c(NC(=O)c2cncnn2)cc1S, C13H11N5O4S

34
C13H11N5O4S
H 0.29 -4.01 2.06
H 0.61 -1.94 -0.28
N 1.44 -3.62 -1.42
C 1.52 -2.75 -2.41
O -1.51 4.75 1.01
S -0.33 3.81 -1.61
O -0.07 -3.22 2.48
N 0.61 -1.12 -0.90
C 2.01 -3.11 -3.66
H 2.07 -2.38 -4.46
N 0.05 -2.27 1.47
C -0.40 2.44 -0.51
H -1.20 1.22 2.53
C 1.08 -1.33 -2.16
C -0.84 1.23 1.51
C -2.36 4.50 3.44
C -0.88 2.43 0.81
O 1.16 -0.51 -3.06
C 0.09 1.25 -1.07
H 2.61 -6.20 -2.98
C 0.13 0.06 -0.36
H -0.86 4.70 -0.76
C -0.38 -1.13 1.85
C -0.35 0.04 0.98
C -1.42 3.63 1.49
C 2.30 -5.17 -2.84
H -2.64 4.13 4.42
N 2.41 -4.35 -3.89
O -1.82 3.37 2.74
H -0.78 -1.00 2.85
H -1.60 5.28 3.52
H -3.22 4.90 2.91
N 1.83 -4.87 -1.63
H 0.45 1.26 -2.09

Frequencies (harmonic, cm-1): 21, 30, 37, 53, 60, 76, 98, 112, 140, 152, 153, 172, 174, 186, 212, 234, 290, 291, 316, 332, 342, 380, 386, 392, 400, 424, 430, 431, 479, 482, 518, 588, 638, 641, 680, 724, 739, 747, 759, 791, 799, 829, 848, 852, 912, 921, 933, 952, 955, 974, 985, 1019, 1027, 1044, 1060, 1078, 1142, 1154, 1170, 1186, 1210, 1221, 1224, 1280, 1293, 1304, 1307, 1327, 1359, 1392, 1402, 1447, 1468, 1481, 1496, 1508, 1521, 1559, 1561, 1610, 1617, 1660, 1682, 1742, 1750, 2669, 3068, 3123, 3152, 3182, 3209, 3213, 3214, 3238, 3356, 3823
Zero-point energy: 6.547 eV
Entropy at 298.15 K (vibrations below 60 cm^-1 counted as 60): 633.8 J/(mol K)
Rotational constants (GHz): 0.473, 0.116, 0.093